Calculated bond strengths (gas phase, 298.15 K, some bonds left out, ±2 kJ/mol):

C#CCC(CC(C)=O)OC(C)=O:

bond,radicals formed,bond dissociation enthalpy (kJ/mol)
C-C,C#C[CH2] + CC(=O)C[CH]OC(C)=O,331.7
C-C,C#CCC([CH2])OC(C)=O + C[C]=O,356.5
C-C,C#CCC(C[C]=O)OC(C)=O + [CH3],357.0
C-C,C#CC[CH]OC(C)=O + [CH2]C(C)=O,357.3
C-O,C#CC[CH]CC(C)=O + CC([O])=O,378.1
C-H,C#C[CH]C(CC(C)=O)OC(C)=O + [H],379.2
C-H,C#CCC([CH]C(C)=O)OC(C)=O + [H],395.0
C-C,C#CCC(CC(C)=O)O[C]=O + [CH3],395.3
C-H,C#CCC(CC([CH2])=O)OC(C)=O + [H],404.2
C-H,C#CCC(CC(C)=O)OC([CH2])=O + [H],412.4
C-H,C#CC[C](CC(C)=O)OC(C)=O + [H],417.5
C-O,C#CCC([O])CC(C)=O + C[C]=O,419.9
C-C,[C]#C + [CH2]C(CC(C)=O)OC(C)=O,528.8
C-H,[C]#CCC(CC(C)=O)OC(C)=O + [H],556.7

CC(=O)c1nc(S)c[nH]1:

bond,radicals formed,bond dissociation enthalpy (kJ/mol)
S-H,CC(=O)c1nc([S])c[nH]1 + [H],328.4
C-C,[CH3] + O=[C]c1nc(S)c[nH]1,379.0
C-S,CC(=O)c1n[c]c[nH]1 + [SH],384.5
N-H,CC(=O)C1=NC(S)=C[N]1 + [H],394.5
C-C,C[C]=O + Sc1c[nH][c]n1,445.1
C-H,CC(=O)c1nc(S)[c][nH]1 + [H],507.4

CC(=O)c1cccc(OCS(C)(=O)=O)c1:

bond,radicals formed,bond dissociation enthalpy (kJ/mol)
C-S,[CH2]Oc1cccc(C(C)=O)c1 + C[S](=O)=O,276.7
C-O,CC(=O)c1cccc([O])c1 + [CH2]S(C)(=O)=O,279.0
C-S,CC(=O)c1cccc(OC[S](=O)=O)c1 + [CH3],299.2
C-C,[CH3] + CS(=O)(=O)COc1cccc([C]=O)c1,358.9
C-H,[CH2]C(=O)c1cccc(OCS(C)(=O)=O)c1 + [H],403.1
C-H,CC(=O)c1cccc(O[CH]S(C)(=O)=O)c1 + [H],407.6
C-C,C[C]=O + CS(=O)(=O)COc1c[c]ccc1,411.1
C-O,CC(=O)c1c[c]ccc1 + CS(=O)(=O)C[O],428.5
C-H,[CH2]S(=O)(=O)COc1cccc(C(C)=O)c1 + [H],440.6
C-H,CC(=O)c1[c]c(OCS(C)(=O)=O)ccc1 + [H],468.7
C-H,CC(=O)c1c[c]cc(OCS(C)(=O)=O)c1 + [H],472.2
C-H,CC(=O)c1[c]ccc(OCS(C)(=O)=O)c1 + [H],474.0
C-H,CC(=O)c1cc[c]c(OCS(C)(=O)=O)c1 + [H],474.8

CCc1cccc(NC(=O)CC=O)c1:

bond,radicals formed,bond dissociation enthalpy (kJ/mol)
C-C,[CH3] + [CH2]c1cccc(NC(=O)CC=O)c1,325.3
C-C,[CH2]C(=O)Nc1cccc(CC)c1 + [CH]=O,335.0
C-C,CCc1cccc(N[C]=O)c1 + [CH2]C=O,337.9
C-N,CCc1cccc([NH])c1 + O=[C]CC=O,361.1
C-H,CCc1cccc(NC(=O)[CH]C=O)c1 + [H],373.7
C-H,C[CH]c1cccc(NC(=O)CC=O)c1 + [H],374.4
C-H,CCc1cccc(NC(=O)C[C]=O)c1 + [H],378.3
N-H,CCc1cccc([N]C(=O)CC=O)c1 + [H],410.5
C-H,[CH2]Cc1cccc(NC(=O)CC=O)c1 + [H],426.4
C-C,[CH2]C + O=CCC(=O)Nc1c[c]ccc1,427.9
C-H,CCc1c[c]cc(NC(=O)CC=O)c1 + [H],470.9
C-N,CCc1c[c]ccc1 + [NH]C(=O)CC=O,471.1
C-H,CCc1[c]c(NC(=O)CC=O)ccc1 + [H],473.0
C-H,CCc1[c]ccc(NC(=O)CC=O)c1 + [H],473.7
C-H,CCc1cc[c]c(NC(=O)CC=O)c1 + [H],475.7